## Electron affinities of radicals (calculated, gas phase, 298.15 K, from a machine-learned potential, ±2 kJ/mol)

| radical | anion | electron affinity (kJ/mol) |
| --- | --- | --- |
| CC(=O)COc1cccc(C[NH])c1 | CC(=O)COc1cccc(C[NH-])c1 | 114 |
| CC(=O)[CH]Oc1cccc(Cc2ccccc2)c1 | CC(=O)[CH-]Oc1cccc(Cc2ccccc2)c1 | 170 |
| CC(=O)[CH]Oc1cccc(CN)c1 | CC(=O)[CH-]Oc1cccc(CN)c1 | 181 |
| CC(=O)[CH]Oc1cccc(F)c1 | CC(=O)[CH-]Oc1cccc(F)c1 | 191 |
| [CH2]C(=O)COc1cccc(F)c1 | [CH2-]C(=O)COc1cccc(F)c1 | 220 |
| [CH2]C(=O)COc1cccc(CN)c1 | [CH2-]C(=O)COc1cccc(CN)c1 | 222 |
| [CH2]C(=O)COc1cccc(Cc2ccccc2)c1 | [CH2-]C(=O)COc1cccc(Cc2ccccc2)c1 | 227 |